**Electron affinities of radicals (calculated, gas phase, 298.15 K, machine-learned potential, ±0.5 kcal/mol)**

radical              anion                 electron affinity (kcal/mol)
N[N]C1CCC(N)CC1      N[N-]C1CCC(N)CC1      4.8
[NH]C1CCC(NN)CC1     [NH-]C1CCC(NN)CC1     22.2
CCCC#C[CH]C(N)=O     CCCC#C[CH-]C(N)=O     41.2
C#CCOC(=O)[CH]F      C#CCOC(=O)[CH-]F      42.6
C#CC(C)C[CH]C(C)=O   C#CC(C)C[CH-]C(C)=O   44.2
C#CC(C)CCC([CH2])=O  C#CC(C)CCC([CH2-])=O  45.1
CCC1CCCCC1[O]        CCC1CCCCC1[O-]        46.9
[O]c1cc(O)ccn1       [O-]c1cc(O)ccn1       64.7
CCCC#CCC([NH])=O     CCCC#CCC([NH-])=O     69.7
[O]c1ccnc(O)c1       [O-]c1ccnc(O)c1       70.8
[C]#CC(C)CCC(C)=O    [C-]#CC(C)CCC(C)=O    73.4
[C]#CCOC(=O)CF       [C-]#CCOC(=O)CF       81.0